Calculated reaction thermochemistry (gas phase, 298.15 K, ±3 kJ/mol)

reaction	type	reaction enthalpy (kJ/mol)
CSCBOC(F)(F)F + chlorine, ClCl -> CSC(Cl)BOC(F)(F)F + hydrogen chloride, Cl	chlorination of a saturated carbon	-108
CSCBOC(F)(F)F + hydrogen peroxide, OO -> CS(=O)CBOC(F)(F)F + water, O	oxidation of the sulfur atom with hydrogen peroxide	-209